Calculated proton affinities (gas phase, 298.15 K, machine-learned potential, ±3 kJ/mol):

O=S(=O)(NC1CC2CCCCC2C1)C(Cl)Cc1cnccn1

{"ion_formed": "O=S(=O)(NC1CC2CCCCC2C1)C(Cl)Cc1cncc[nH+]1", "atom": "N", "proton_affinity_kj_per_mol": 937.2}
{"ion_formed": "O=S(=O)(NC1CC2CCCCC2C1)C(Cl)Cc1c[nH+]ccn1", "atom": "N", "proton_affinity_kj_per_mol": 919.5}

O=S(=O)(NC1CCC(F)CN1)c1cnsn1

{"ion_formed": "O=S(=O)(NC1CCC(F)C[NH2+]1)c1cnsn1", "atom": "N", "proton_affinity_kj_per_mol": 947.9}
{"ion_formed": "O=S(=O)(NC1CCC(F)CN1)c1c[nH+]sn1", "atom": "N", "proton_affinity_kj_per_mol": 828.4}